Conformers, computed (isolated molecules, atoms numbered as in the SMILES, hydrogens last, ±0.4 kJ/mol)

C[C@@H](c1cnno1)[C@H]1CC[C@@H](OC(F)F)[C@H]([Si](C)(C)C)N1:

conformer: shape, relative energy (kJ/mol)
1: C1-C2-C3-C4 -121°; C1-C2-C8-C9 58°; C10-C11-O12-C13 -99°; C11-O12-C13-F14 -61°; C11-C16-Si17-C18 -170°, 0.00
2: C1-C2-C3-C4 -137°; C1-C2-C8-C9 -68°; C10-C11-O12-C13 -93°; C11-O12-C13-F14 58°; C11-C16-Si17-C18 54°, 0.40
3: C1-C2-C3-C4 6°; C1-C2-C8-C9 -70°; C10-C11-O12-C13 -92°; C11-O12-C13-F14 -165°; C11-C16-Si17-C18 41°, 0.49
4: C1-C2-C3-C4 24°; C1-C2-C8-C9 51°; C10-C11-O12-C13 68°; C11-O12-C13-F14 -92°; C11-C16-Si17-C18 -39°; C2 on C8 equatorial; O12 on C11 axial; Si17 on C16 axial, 1.97
5: C1-C2-C3-C4 -145°; C1-C2-C8-C9 164°; C10-C11-O12-C13 159°; C11-O12-C13-F14 176°; C11-C16-Si17-C18 -45°; C2 on C8 equatorial; O12 on C11 axial; Si17 on C16 axial, 2.31

C[C@@H](c1cnoc1)[C@@]1(C(F)F)C[C@@H]1B(O)OC(=O)NC(C)(C)C:

1: C1-C2-C3-C4 39°; C1-C2-C8-C9 60°; C2-C8-C9-F10 175°; C12-C13-B14-O15 -144°; C13-B14-O15-H34 -179°; hydrogen bond O15-H···O18 1.82 Å, 0.00
2: C1-C2-C3-C4 -30°; C1-C2-C8-C9 -59°; C2-C8-C9-F10 77°; C12-C13-B14-O15 -159°; C13-B14-O15-H34 -177°; hydrogen bond O15-H···O18 1.80 Å, 0.23
3: C1-C2-C3-C4 52°; C1-C2-C8-C9 -43°; C2-C8-C9-F10 -176°; C12-C13-B14-O15 -162°; C13-B14-O15-H34 -178°; hydrogen bond O15-H···O18 1.83 Å, 8.20
4: C1-C2-C3-C4 -173°; C1-C2-C8-C9 -69°; C2-C8-C9-F10 137°; C12-C13-B14-O15 2°; C13-B14-O15-H34 -176°, 9.95